Calculated heats of reaction (isolated molecules, 298.15 K, machine-learned potential, ±0.6 kcal/mol)

reaction: reaction enthalpy (kcal/mol)
CC(C[N+](=O)[O-])C(C)(O)C#N ⇌ CC(=O)C(C)C[N+](=O)[O-] + C#N: 8.6
CC(C[N+](=O)[O-])C(C)(O)O ⇌ CC(=O)C(C)C[N+](=O)[O-] + O: 4.4
CC + CC(=O)CC[N+](=O)[O-] ⇌ CC(=O)C(C)C[N+](=O)[O-] + C: -3.8
CC(=O)C(C)(Cl)C[N+](=O)[O-] + Cl ⇌ CC(=O)C(C)C[N+](=O)[O-] + ClCl: 27.8
CC(=O)CC(C)C(C)(O)O ⇌ CC(=O)CC(C)C(C)=O + O: 5.0
CC(=O)CC(C)C(=O)CCl + Cl ⇌ CC(=O)CC(C)C(C)=O + ClCl: 25.6
CC(=O)C(C)CC(C)(O)C#N ⇌ CC(=O)CC(C)C(C)=O + C#N: 10.5
CC(=O)C(C)C + CC(C)=O ⇌ CC(=O)CC(C)C(C)=O + C: -5.0
CN=C(C)CC(C)C1CC1 + O ⇌ CC(=O)CC(C)C1CC1 + CN: -0.6
CC(CC(C)(O)O)C1CC1 ⇌ CC(=O)CC(C)C1CC1 + O: 3.3
COC(C)(O)CC(C)C1CC1 ⇌ CC(=O)CC(C)C1CC1 + CO: 6.3
CC(=O)CC(C)(Cl)C1CC1 + Cl ⇌ CC(=O)CC(C)C1CC1 + ClCl: 31.5